# Electron affinities of radicals (calculated, isolated molecules, 298.15 K, ±2 kJ/mol)

| radical | anion | electron affinity (kJ/mol) |
| --- | --- | --- |
| O=C[CH]OC(=O)CC=O | O=C[CH-]OC(=O)CC=O | 219.1 |
| O=C[CH]C(=O)OCC=O | O=C[CH-]C(=O)OCC=O | 311.5 |